# Computed bonds broken and formed (gas phase, 298.15 K, bond dissociation enthalpies in kcal/mol, ±0.5 kcal/mol)

O=Cc1c[nH]c(CO)n1 + [H][H] -> O + Cc1nc(C=O)c[nH]1; broken O-C in O=Cc1c[nH]c(CO)n1 82.6, H-H in [H][H] 104.1; formed O-H in O 118.6, C-H in Cc1nc(C=O)c[nH]1 90.7; ΔH 186.7 - 209.3 = -22.6 kcal/mol

O=Cc1c[nH]c(S)n1 + C -> CSc1nc(C=O)c[nH]1 + [H][H]; broken S-H in O=Cc1c[nH]c(S)n1 77.2, C-H in C 104.7; formed S-C in CSc1nc(C=O)c[nH]1 65.9, H-H in [H][H] 104.1; ΔH 181.9 - 170.0 = 11.9 kcal/mol

O=Cc1nc(-c2ccccc2)c[nH]1 + F -> O=CF + c1ccc(-c2c[nH]cn2)cc1; broken C-C in O=Cc1nc(-c2ccccc2)c[nH]1 105.8, F-H in F 136.3; formed C-F in O=CF 120.5, C-H in c1ccc(-c2c[nH]cn2)cc1 116.8; ΔH 242.1 - 237.3 = 4.8 kcal/mol

O=Cc1nc(C2CC2)c[nH]1 + ClCl -> O=Cc1nc(C2(Cl)CC2)c[nH]1 + Cl; broken C-H in O=Cc1nc(C2CC2)c[nH]1 101.6, Cl-Cl in ClCl 57.8; formed C-Cl in O=Cc1nc(C2(Cl)CC2)c[nH]1 85.5, H-Cl in Cl 103.0; ΔH 159.4 - 188.5 = -29.1 kcal/mol